Effects of one substituent, calculated (gas phase, 298.15 K, machine-learned potential, ±0.03 eV):

Addition of water to the C≡N bond with O:

substituent	molecule	product	reaction enthalpy (eV)
propynyl	CC#CC(C#N)Cc1ccncc1	CC#CC(Cc1ccncc1)C(N)=O	-1.000
carbamoyl	N#CC(Cc1ccncc1)C(N)=O	NC(=O)C(Cc1ccncc1)C(N)=O	-0.892
cyclobutyl	N#CC(Cc1ccncc1)C1CCC1	NC(=O)C(Cc1ccncc1)C1CCC1	-0.796
amino	N#CC(N)Cc1ccncc1	NC(=O)C(N)Cc1ccncc1	-0.934
propargyl	C#CCC(C#N)Cc1ccncc1	C#CCC(Cc1ccncc1)C(N)=O	-0.829

Bond dissociation enthalpy:

substituent	molecule	product	bond dissociation enthalpy (eV)
4-fluorophenyl	COCC(C=O)Cc1ccc(F)cc1	COCC([CH]c1ccc(F)cc1)C=O + [H]	3.875
methoxymethyl	COCCC(C=O)COC	COC[CH]C(C=O)COC + [H]	4.347
ethynyl	C#CCC(C=O)COC	C#C[CH]C(C=O)COC + [H]	3.921
H	COCC(C)C=O	[CH2]C(C=O)COC + [H]	4.438
carboxy	COCC(C=O)CC(=O)O	COCC([CH]C(=O)O)C=O + [H]	4.155

substituent	molecule	product	bond dissociation enthalpy (eV)
4-aminophenyl	COC(O)(CC(=O)O)Cc1ccc(N)cc1	[CH3] + Nc1ccc(CC([O])(O)CC(=O)O)cc1	3.678
4-nitrophenyl	COC(O)(CC(=O)O)Cc1ccc([N+](=O)[O-])cc1	[CH3] + [O]C(O)(CC(=O)O)Cc1ccc([N+](=O)[O-])cc1	3.707
mercapto	COC(O)(CS)CC(=O)O	[CH3] + [O]C(O)(CS)CC(=O)O	3.748
H	COC(C)(O)CC(=O)O	[CH3] + CC([O])(O)CC(=O)O	3.713
phenoxy	COC(O)(COc1ccccc1)CC(=O)O	[CH3] + [O]C(O)(COc1ccccc1)CC(=O)O	3.672